# Proton affinities (computed, isolated molecules, 298.15 K, ±0.5 kcal/mol)

## CC(C)C(C=O)NC(=O)c1ccccc1

| ion formed | atom | proton affinity (kcal/mol) |
| --- | --- | --- |
| CC(C)C(C=O)NC(=[OH+])c1ccccc1 | O | 218.0 |

## CCCC(O)CBr

| ion formed | atom | proton affinity (kcal/mol) |
| --- | --- | --- |
| CCCC([OH2+])CBr | O | 190.8 |